Molecules relaxed and distorted: computed positions (Å); atoms in the order of the SMILES, hydrogens last

**C=CC[C@H]1C=C[C@@H](CN)C=C1**

9.166 eV higher:
26
positions
C -1.634 -2.587 -0.369
C -0.432 -2.378 -0.009
C 0.700 -1.956 -0.971
C 1.059 -0.421 -1.048
C 0.205 0.351 -1.459
C -0.335 1.503 -1.083
C 0.227 2.052 0.286
C -0.778 2.145 1.444
N -1.541 0.702 1.598
C 1.360 1.009 0.997
C 1.827 -0.187 0.364
H -1.985 -2.609 -1.400
H -2.351 -2.665 0.442
H -0.149 -2.024 0.999
H 1.506 -2.807 -0.869
H 0.521 -2.197 -2.210
H 1.969 -0.376 -1.620
H -0.152 0.011 -2.640
H -0.749 2.107 -1.547
H 0.739 3.020 0.369
H -1.457 2.849 0.894
H -0.419 2.377 2.401
H -1.879 0.611 0.769
H -0.796 0.106 1.976
H 1.998 1.333 1.973
H 2.440 -0.745 0.641

Relaxed:
26
positions
C -1.663 -2.476 -0.371
C -0.419 -2.139 -0.032
C 0.705 -1.969 -1.002
C 1.243 -0.522 -1.074
C 0.203 0.422 -1.597
C -0.177 1.535 -0.970
C 0.352 1.971 0.362
C -0.799 2.099 1.384
N -1.505 0.865 1.691
C 1.415 1.045 0.869
C 1.799 -0.067 0.241
H -1.930 -2.656 -1.404
H -2.441 -2.581 0.371
H -0.188 -1.963 1.013
H 1.534 -2.624 -0.719
H 0.378 -2.274 -1.998
H 2.068 -0.552 -1.797
H -0.248 0.167 -2.550
H -0.935 2.166 -1.421
H 0.780 2.976 0.259
H -1.522 2.823 1.004
H -0.402 2.505 2.315
H -1.835 0.437 0.834
H -0.857 0.197 2.092
H 1.874 1.305 1.818
H 2.569 -0.690 0.684

**COC/C=C/C(=O)OC**

Relaxed:
19
positions
C -1.148 2.362 -2.603
O -0.701 1.537 -1.553
C -0.685 0.186 -1.932
C -0.208 -0.668 -0.811
C 0.155 -0.208 0.386
C 0.609 -1.152 1.426
O 0.682 -2.352 1.310
O 0.942 -0.499 2.552
C 1.392 -1.346 3.613
H -2.167 2.101 -2.904
H -0.493 2.280 -3.475
H -1.133 3.385 -2.240
H -0.034 0.040 -2.804
H -1.691 -0.141 -2.232
H -0.156 -1.735 -0.996
H 0.127 0.844 0.626
H 0.613 -2.051 3.890
H 1.621 -0.683 4.439
H 2.276 -1.899 3.306

4.618 eV higher:
19
positions
C -1.116 2.219 -2.540
O -0.737 1.516 -1.593
C -0.534 0.074 -2.093
C -0.236 -0.644 -0.837
C 0.110 -0.251 0.436
C 0.651 -1.086 1.335
O 0.646 -2.356 1.183
O 0.973 -0.515 2.507
C 1.485 -1.375 3.695
H -2.205 1.999 -2.914
H -0.486 2.410 -3.503
H -1.121 3.373 -2.334
H -0.109 0.138 -2.901
H -1.676 -0.093 -2.251
H -0.153 -1.819 -0.974
H 0.048 0.720 0.676
H 0.663 -2.098 3.844
H 1.611 -0.691 4.329
H 2.204 -1.893 3.264

**O=[N+]([O-])/C=C\OP(=O)(O)O**

1.658 eV higher:
14
positions
O -3.166 0.884 -0.938
N -2.115 0.619 -0.418
O -1.241 1.659 -0.435
C -1.789 -0.608 -0.032
C -0.591 -1.102 -0.056
O 0.553 -0.532 -0.587
P 1.681 0.106 0.287
O 2.164 -1.000 1.281
O 2.745 0.541 -0.682
O 1.069 1.278 0.994
H -2.670 -1.238 0.375
H -0.387 -2.094 0.333
H 3.486 -0.118 -0.786
H 0.243 1.686 0.599

Relaxed:
14
positions
O -3.237 0.829 -0.944
N -2.120 0.702 -0.476
O -1.303 1.618 -0.376
C -1.778 -0.620 0.005
C -0.547 -1.125 -0.039
O 0.508 -0.481 -0.597
P 1.699 0.018 0.374
O 2.175 -0.997 1.295
O 2.735 0.532 -0.686
O 1.101 1.311 1.002
H -2.632 -1.186 0.334
H -0.355 -2.121 0.338
H 3.471 -0.078 -0.783
H 0.285 1.598 0.556

**O=C(O)C/C=C\[C@@H]1C[C@@H]1O**

11.193 eV higher:
20
positions
O -0.284 1.804 1.299
C 0.853 1.676 1.585
O 1.613 2.049 2.165
C 1.601 0.672 0.364
C 0.993 0.898 -1.190
C 0.287 -0.222 -1.562
C -0.173 -1.386 -0.750
C -1.365 -2.230 -1.145
C -1.652 -1.094 0.200
O -2.464 0.197 0.032
H 1.027 2.711 2.917
H 1.749 -0.351 0.745
H 2.852 1.260 0.368
H 1.455 1.772 -1.628
H -0.397 -0.031 -2.417
H 0.447 -1.756 -0.233
H -2.054 -1.745 -2.046
H -1.499 -3.144 -0.969
H -1.517 -1.503 1.092
H -1.740 0.798 0.408

Relaxed:
20
positions
O -0.354 1.723 1.352
C 0.845 1.600 1.372
O 1.601 2.152 2.337
C 1.676 0.804 0.395
C 1.090 0.788 -0.985
C 0.241 -0.141 -1.429
C -0.225 -1.299 -0.630
C -1.457 -2.055 -1.067
C -1.536 -1.163 0.122
O -2.261 0.010 -0.024
H 0.992 2.597 2.940
H 1.724 -0.204 0.810
H 2.688 1.202 0.404
H 1.359 1.610 -1.635
H -0.162 -0.031 -2.429
H 0.543 -1.874 -0.130
H -1.951 -1.686 -1.954
H -1.488 -3.124 -0.921
H -1.589 -1.627 1.100
H -1.736 0.718 0.376

**C/C=C\C=C/Br**

3.275 eV higher:
13
positions
C 0.709 1.741 0.289
C 0.383 0.672 1.179
C 0.019 -0.469 0.681
C -0.304 -0.828 -0.773
C -0.834 -2.189 -1.352
Br -1.460 -3.445 -0.151
H 1.760 2.144 0.615
H 0.025 2.862 0.625
H 0.808 1.815 -0.819
H 0.615 0.926 2.380
H -0.319 -1.213 1.398
H -0.236 0.113 -1.384
H -1.092 -2.200 -2.330

Relaxed:
13
positions
C 0.751 1.892 0.287
C 0.378 0.694 1.098
C -0.113 -0.471 0.648
C -0.377 -0.788 -0.741
C -0.865 -1.941 -1.210
Br -1.318 -3.415 -0.130
H 1.804 2.138 0.435
H 0.176 2.762 0.606
H 0.586 1.751 -0.777
H 0.524 0.787 2.168
H -0.337 -1.249 1.367
H -0.166 -0.039 -1.493
H -1.041 -2.123 -2.258

**C[S@@](=O)[C@@H](CO)Cc1ccncc1**

0.446 eV higher:
26
positions
C -1.885 -1.088 0.920
S -0.181 -1.674 0.834
O -0.304 -3.121 0.843
C 0.247 -1.095 -0.808
C -0.324 -2.017 -1.873
O 0.256 -3.287 -1.889
C -0.021 0.378 -1.021
C 0.526 1.328 -0.019
C 1.840 1.276 0.399
C 2.262 2.179 1.347
N 1.476 3.148 1.882
C 0.217 3.168 1.498
C -0.317 2.317 0.568
H -1.934 0.031 1.039
H -2.455 -1.374 0.043
H -2.325 -1.541 1.843
H 1.316 -1.275 -0.814
H -0.200 -1.568 -2.820
H -1.456 -2.074 -1.700
H 0.072 -3.631 -0.956
H 0.370 0.589 -2.007
H -1.112 0.505 -1.168
H 2.537 0.572 -0.052
H 3.310 2.230 1.637
H -0.400 3.871 1.948
H -1.377 2.368 0.320

Relaxed:
26
positions
C -1.908 -1.087 0.935
S -0.205 -1.654 0.893
O -0.284 -3.145 0.824
C 0.259 -1.111 -0.793
C -0.356 -2.025 -1.852
O 0.219 -3.304 -1.866
C -0.051 0.361 -1.052
C 0.486 1.317 -0.018
C 1.822 1.296 0.372
C 2.268 2.210 1.318
N 1.487 3.130 1.892
C 0.209 3.149 1.512
C -0.331 2.276 0.572
H -1.934 -0.003 1.028
H -2.448 -1.429 0.055
H -2.330 -1.542 1.826
H 1.339 -1.278 -0.807
H -0.169 -1.579 -2.830
H -1.443 -2.073 -1.722
H 0.082 -3.663 -0.977
H 0.385 0.611 -2.023
H -1.128 0.502 -1.154
H 2.517 0.582 -0.047
H 3.304 2.206 1.631
H -0.416 3.898 1.979
H -1.375 2.354 0.303